Geometry, computed (gas phase, Å, at the energy minimum):

C=CCC[C@@H](CO)C(=O)OC, C8H14O3

Rotational constants (GHz): 1.539, 0.587, 0.462

25
C=CCC[C@@H](CO)C(=O)OC C8H14O3
H 2.720 -2.981 1.459
C -0.988 0.941 -1.321
H -2.075 -0.818 1.403
C -0.432 1.575 -3.496
C 2.069 -1.064 2.039
H 0.503 -2.113 1.051
H -1.933 1.929 0.901
H 0.127 2.446 -3.165
H -0.999 -1.101 -0.766
C 2.961 -2.049 1.953
H -1.451 1.872 -3.727
O -1.940 1.188 1.517
C -0.903 -0.133 -0.267
H 0.605 0.934 0.838
H 2.343 -0.142 2.540
O -1.478 2.035 -1.150
H 0.040 1.118 -4.358
H -0.037 -0.961 2.271
H 3.950 -1.952 2.377
H 1.244 -0.170 -0.376
O -0.430 0.567 -2.477
H -3.002 0.028 0.169
C 0.480 -0.055 0.395
C 0.686 -1.120 1.469
C -2.057 0.029 0.721

COc1ccc(/C=C/C=C/C=C/CC#N)cc1, C15H15NO

Rotational constants (GHz): 2.427, 0.102, 0.098

32
COc1ccc(/C=C/C=C/C=C/CC#N)cc1 C15H15NO
C 3.557 5.677 1.811
C -1.905 -4.088 -0.917
H -3.599 -3.218 -1.930
H 1.451 4.401 0.582
H 0.651 -2.331 0.431
C -1.039 -1.434 -0.571
C -0.636 -0.040 -0.415
H -3.537 -6.785 -1.660
C 1.840 2.310 0.992
C 2.141 3.721 1.073
O -2.231 -5.401 -1.027
H 0.090 2.519 -0.150
H 1.124 -0.269 0.733
C 0.445 0.421 0.243
H -3.435 -5.361 -2.717
C 2.587 6.547 1.148
C 0.764 1.823 0.340
C -3.447 -5.705 -1.681
C -0.282 -2.513 -0.084
C -2.671 -3.039 -1.411
H 2.519 1.621 1.484
H 3.904 3.546 2.201
H 3.626 5.980 2.857
H -2.831 -0.918 -1.621
C -2.228 -1.729 -1.233
C -0.704 -3.815 -0.252
C 3.209 4.217 1.710
H -4.296 -5.258 -1.161
H -0.123 -4.646 0.121
H -1.291 0.688 -0.884
H 4.538 5.865 1.370
N 1.809 7.216 0.618

COc1ccc(/C=C/C=C/C=C\CC#N)cc1, C15H15NO

Rotational constants (GHz): 1.799, 0.105, 0.100

32
COc1ccc(/C=C/C=C/C=C\CC#N)cc1 C15H15NO
C -2.502 1.627 4.880
C -1.448 0.896 2.736
C 2.815 -2.216 -5.723
H 1.969 -1.809 -6.278
H -0.477 2.369 4.773
C -0.526 0.095 0.594
C -1.313 2.335 5.468
O 3.133 -1.405 -4.608
H -3.457 0.522 3.405
C 2.505 -0.438 -2.579
H -1.649 -1.049 -0.741
C 2.167 -1.250 -3.668
H -0.496 1.362 2.960
H 2.590 -3.238 -5.415
H -0.967 1.816 6.364
H -0.984 -2.046 -2.750
H 1.881 0.422 -0.742
H -3.396 1.628 5.490
H 0.616 -2.459 -4.554
C 0.314 -0.790 -1.602
C 0.905 -1.830 -3.727
C -0.003 -1.592 -2.697
N -1.919 4.787 6.169
C -1.578 0.231 1.569
H -2.529 -0.239 1.337
C -2.529 1.004 3.692
H 3.490 0.007 -2.555
H 0.422 0.566 0.828
C -1.643 3.709 5.856
C 1.595 -0.214 -1.568
H 3.697 -2.214 -6.355
C -0.683 -0.588 -0.557

COc1ccc(/C=C/C=C\C=C/CC#N)cc1, C15H15NO

Rotational constants (GHz): 1.903, 0.109, 0.105

32
COc1ccc(/C=C/C=C\C=C/CC#N)cc1 C15H15NO
H -4.077 1.078 1.310
H 0.884 0.601 -3.479
H -1.560 -0.128 2.683
C 3.705 -0.616 -2.076
C 1.542 0.212 -2.713
C 3.235 -0.781 -0.768
C -3.055 0.729 1.368
C 5.491 -0.837 -3.606
C 2.852 -0.118 -3.055
C 1.055 0.060 -1.416
H 6.523 -1.167 -3.573
H 3.913 -1.173 -0.023
C -2.326 0.771 0.228
H -5.124 1.028 3.057
C -0.325 0.433 -1.127
H -2.813 1.146 -0.664
C 1.936 -0.449 -0.447
H -0.892 0.807 -1.974
H -0.415 -0.003 0.931
H 3.185 0.018 -4.071
C -3.270 0.200 3.795
O 4.998 -0.967 -2.286
C -0.951 0.364 0.065
C -2.576 0.243 2.646
H 4.928 -1.465 -4.298
C -5.539 -0.377 4.535
C -4.682 0.679 3.987
H -4.703 1.516 4.689
H 1.601 -0.588 0.571
N -6.201 -1.215 4.974
H -2.791 -0.204 4.678
H 5.451 0.200 -3.941